Computed conformers (isolated molecules, atoms numbered as in the SMILES, hydrogens last, ±0.4 kJ/mol)

CS(=O)(=O)[C@@H]1CC[C@@H]2[C@H](N)CC[C@@]2(F)C1:

conformer: shape | relative energy (kJ/mol)
- 1: C1-S2-C5-C6 49°; C8-C9-N10-H26 175°; S2 on C5 axial; C9 on C8 equatorial; C12 on C13 equatorial; F14 on C13 axial | 0.0
- 2: C1-S2-C5-C6 -82°; C8-C9-N10-H26 -53°; S2 on C5 axial; C9 on C8 equatorial; C12 on C13 equatorial; F14 on C13 axial | 3.3
- 3: C1-S2-C5-C6 157°; C8-C9-N10-H26 -52°; S2 on C5 axial; C9 on C8 equatorial; C12 on C13 equatorial; F14 on C13 axial | 5.2
- 4: C1-S2-C5-C6 56°; C8-C9-N10-H26 178° | 7.5
- 5: C1-S2-C5-C6 56°; C8-C9-N10-H26 -52° | 7.8

CS(=O)(=O)[C@@H]1CC[C@@H]2[C@H](N)CC[C@]2(F)C1:

- 1: C1-S2-C5-C6 -179°; C8-C9-N10-H26 70° | 0.0
- 2: C1-S2-C5-C6 -69°; C8-C9-N10-H26 71° | 1.0
- 3: C1-S2-C5-C6 -175°; C8-C9-N10-H26 70° | 1.8
- 4: C1-S2-C5-C6 64°; C8-C9-N10-H26 71°; S2 on C5 equatorial; C9 on C8 axial; C12 on C13 equatorial; F14 on C13 axial | 4.0
- 5: C1-S2-C5-C6 -66°; C8-C9-N10-H26 69°; S2 on C5 equatorial; C9 on C8 axial; C12 on C13 equatorial; F14 on C13 axial | 4.1

CS(=O)(=O)[C@@H]1CC[C@H]2[C@@H](N)CC[C@@]2(F)C1:

- 1: C1-S2-C5-C6 -177°; C8-C9-N10-H26 -64°; S2 on C5 equatorial; C9 on C8 equatorial; C12 on C13 axial; F14 on C13 equatorial | 0.0
- 2: C1-S2-C5-C6 -177°; C8-C9-N10-H26 172°; S2 on C5 equatorial; C9 on C8 equatorial; C12 on C13 axial; F14 on C13 equatorial | 0.1
- 3: C1-S2-C5-C6 -63°; C8-C9-N10-H26 56°; S2 on C5 equatorial; C9 on C8 equatorial; C12 on C13 axial; F14 on C13 equatorial | 1.5
- 4: C1-S2-C5-C6 66°; C8-C9-N10-H26 -73° | 5.2
- 5: C1-S2-C5-C6 -179°; C8-C9-N10-H26 178° | 14.9